**Bonds broken and formed (computed, gas phase, 298.15 K, bond dissociation enthalpies in kJ/mol, from a machine-learned potential, ±3 kJ/mol)**

CCC1CCC(=O)C(NC(C)=O)C1 + bromine (BrBr) -> hydrogen bromide (Br) + CC(=O)NC1CC(CCBr)CCC1=O: ΔH -46.7 kJ/mol
  broken: H-C in CCC1CCC(=O)C(NC(C)=O)C1 423.9, Br-Br in bromine (BrBr) 192.5
  formed: H-Br in hydrogen bromide (Br) 364.7, C-Br in CC(=O)NC1CC(CCBr)CCC1=O 298.4